# Conformers of C#CN1C[C@H](CCO)CC[C@@H]1NC(=O)[C@@H]1CCC[C@H](C#N)C1, calculated (isolated molecules, atoms numbered as in the SMILES, hydrogens last, from a machine-learned potential, ±0.1 kcal/mol)

conformer,shape,relative energy (kcal/mol)
1,C4-C5-C6-C7 -82°; C5-C6-C7-O8 67°; C6-C7-O8-H31 -38°; C10-C11-N12-C13 139°; C11-N12-C13-O14 -10°; C13 on C15 equatorial; C20 on C19 equatorial; hydrogen bond O8-H···N3 1.90 Å,0.00
2,C4-C5-C6-C7 159°; C5-C6-C7-O8 67°; C6-C7-O8-H31 179°; C10-C11-N12-C13 133°; C11-N12-C13-O14 -13°; C13 on C15 equatorial; C20 on C19 equatorial,1.75
3,C4-C5-C6-C7 177°; C5-C6-C7-O8 -56°; C6-C7-O8-H31 -64°; C10-C11-N12-C13 76°; C11-N12-C13-O14 -12°; C13 on C15 equatorial; C20 on C19 equatorial,1.98
4,C4-C5-C6-C7 174°; C5-C6-C7-O8 -55°; C6-C7-O8-H31 -176°; C10-C11-N12-C13 171°; C11-N12-C13-O14 169°; C13 on C15 equatorial; C20 on C19 equatorial,2.81
5,C4-C5-C6-C7 63°; C5-C6-C7-O8 62°; C6-C7-O8-H31 -68°; C10-C11-N12-C13 -66°; C11-N12-C13-O14 14°; C13 on C15 equatorial; C20 on C19 equatorial,2.99